## Bond strengths (computed, isolated molecules, 298.15 K, from a machine-learned potential, ±1.9 kJ/mol)

### O=[N+]([O-])CC1CCC1

| bond | radicals formed | bond dissociation enthalpy (kJ/mol) |
| --- | --- | --- |
| C-C | [CH2][N+](=O)[O-] + [CH]1CCC1 | 384.1 |
| C-H | O=[N+]([O-])[CH]C1CCC1 + hydrogen atom ([H]) | 402.8 |
| C-H | O=[N+]([O-])C[C]1CCC1 + hydrogen atom ([H]) | 409.5 |
| C-H | O=[N+]([O-])CC1[CH]CC1 + hydrogen atom ([H]) | 421.8 |
| C-H | O=[N+]([O-])CC1C[CH]C1 + hydrogen atom ([H]) | 419.2 |
| C-N | O=[N+][O-] + [CH2]C1CCC1 | 256.4 |

### O=[N+]([O-])CC1CO1

| bond | radicals formed | bond dissociation enthalpy (kJ/mol) |
| --- | --- | --- |
| C-C | [CH2][N+](=O)[O-] + [CH]1CO1 | 396.2 |
| C-H | O=[N+]([O-])[CH]C1CO1 + hydrogen atom ([H]) | 401.0 |
| C-H | O=[N+]([O-])C[C]1CO1 + hydrogen atom ([H]) | 437.7 |
| C-H | O=[N+]([O-])CC1[CH]O1 + hydrogen atom ([H]) | 434.9 |
| C-N | O=[N+][O-] + [CH2]C1CO1 | 239.1 |